# Calculated electron affinities of radicals (isolated molecules, 298.15 K, machine-learned potential, ±0.5 kcal/mol)

{"radical": "N[C](O)C(=O)NCC1CC1", "anion": "N[C-](O)C(=O)NCC1CC1", "electron_affinity_kcal_per_mol": 20.7}
{"radical": "CC(=O)[C]1CCC(O)CC1", "anion": "CC(=O)[C-]1CCC(O)CC1", "electron_affinity_kcal_per_mol": 38.3}
{"radical": "[NH]C(O)C(=O)NCC1CC1", "anion": "[NH-]C(O)C(=O)NCC1CC1", "electron_affinity_kcal_per_mol": 41.8}
{"radical": "[CH2]C(=O)C1CCC(O)CC1", "anion": "[CH2-]C(=O)C1CCC(O)CC1", "electron_affinity_kcal_per_mol": 46.5}
{"radical": "CC(=O)C1CCC([O])CC1", "anion": "CC(=O)C1CCC([O-])CC1", "electron_affinity_kcal_per_mol": 49.0}
{"radical": "[CH2]C(=O)C=C(O)[Si](C)(C)C", "anion": "[CH2-]C(=O)C=C(O)[Si](C)(C)C", "electron_affinity_kcal_per_mol": 54.7}
{"radical": "COC(=O)[CH]Oc1cnc(CO)[nH]1", "anion": "COC(=O)[CH-]Oc1cnc(CO)[nH]1", "electron_affinity_kcal_per_mol": 56.4}
{"radical": "COC(=O)COC1=CN=C(CO)[N]1", "anion": "COC(=O)COc1cnc(CO)[n-]1", "electron_affinity_kcal_per_mol": 57.3}
{"radical": "COC(=O)COc1cnc(C[O])[nH]1", "anion": "COC(=O)COc1cnc(C[O-])[nH]1", "electron_affinity_kcal_per_mol": 58.1}
{"radical": "NC([O])C(=O)NCC1CC1", "anion": "NC([O-])C(=O)NCC1CC1", "electron_affinity_kcal_per_mol": 61.9}
{"radical": "CC(=O)C=C([O])[Si](C)(C)C", "anion": "CC(=O)C=C([O-])[Si](C)(C)C", "electron_affinity_kcal_per_mol": 68.6}
{"radical": "NC(O)C(=O)[N]CC1CC1", "anion": "NC(O)C(=O)[N-]CC1CC1", "electron_affinity_kcal_per_mol": 72.2}